Conformers, computed (gas phase, atoms numbered as in the SMILES, hydrogens last, ±0.004 eV)

**O=C(Nc1ccccn1)[C@H]1CCC[C@H]2N[C@H]21**

| conformer | shape | ΔE (eV) |
| --- | --- | --- |
| 1 | O1-C2-N3-C4 -1°; C2-N3-C4-C5 0°; O1-C2-C10-C11 103°; hydrogen bond N3-H···N15 2.11 Å | 0.000 |
| 2 | O1-C2-N3-C4 1°; C2-N3-C4-C5 0°; O1-C2-C10-C11 172° | 0.119 |
| 3 | O1-C2-N3-C4 -4°; C2-N3-C4-C5 2°; O1-C2-C10-C11 4° | 0.129 |
| 4 | O1-C2-N3-C4 0°; C2-N3-C4-C5 2°; O1-C2-C10-C11 67°; hydrogen bond N3-H···N15 2.25 Å | 0.144 |
| 5 | O1-C2-N3-C4 -4°; C2-N3-C4-C5 3°; O1-C2-C10-C11 -38° | 0.186 |

**O=C(Nc1ccccn1)[C@H]1CCC[C@@H]2N[C@@H]21**

| conformer | shape | ΔE (eV) |
| --- | --- | --- |
| 1 | O1-C2-N3-C4 -3°; C2-N3-C4-C5 6°; O1-C2-C10-C11 -24° | 0.000 |
| 2 | O1-C2-N3-C4 2°; C2-N3-C4-C5 -2°; O1-C2-C10-C11 -103° | 0.000 |
| 3 | O1-C2-N3-C4 -1°; C2-N3-C4-C5 -3°; O1-C2-C10-C11 -19° | 0.053 |
| 4 | O1-C2-N3-C4 -4°; C2-N3-C4-C5 6°; O1-C2-C10-C11 -19° | 0.088 |
| 5 | O1-C2-N3-C4 3°; C2-N3-C4-C5 -4°; O1-C2-C10-C11 -98° | 0.100 |

**COC(Cc1ccc(C(F)(F)F)cc1)OC**

| conformer | shape | ΔE (eV) |
| --- | --- | --- |
| 1 | C1-O2-C3-C4 -168°; O2-C3-C4-C5 73°; C3-C4-C5-C6 -80°; C7-C8-C9-F10 -31°; O2-C3-O15-C16 62° | 0.000 |
| 2 | C1-O2-C3-C4 119°; O2-C3-C4-C5 -63°; C3-C4-C5-C6 -91°; C7-C8-C9-F10 24°; O2-C3-O15-C16 63° | 0.033 |
| 3 | C1-O2-C3-C4 114°; O2-C3-C4-C5 -62°; C3-C4-C5-C6 90°; C7-C8-C9-F10 -23°; O2-C3-O15-C16 64° | 0.033 |
| 4 | C1-O2-C3-C4 -66°; O2-C3-C4-C5 -67°; C3-C4-C5-C6 -103°; C7-C8-C9-F10 152°; O2-C3-O15-C16 62° | 0.039 |
| 5 | C1-O2-C3-C4 85°; O2-C3-C4-C5 -173°; C3-C4-C5-C6 91°; C7-C8-C9-F10 -71°; O2-C3-O15-C16 68° | 0.049 |